# Enthalpies of homolysis, calculated (isolated molecules, 298.15 K, machine-learned potential, ±2 kJ/mol)

## CNCC(=O)N(C)C1CNCS1

| bond | radicals formed | enthalpy of homolysis (kJ/mol) |
| --- | --- | --- |
| C-N | [CH3] + CN(C(=O)C[NH])C1CNCS1 | 338.6 |
| C-N | C[NH] + [CH2]C(=O)N(C)C1CNCS1 | 334.6 |
| C-C | [CH2]NC + CN([C]=O)C1CNCS1 | 322.8 |
| C-N | CNC[C]=O + C[N]C1CNCS1 | 360.0 |
| C-N | CNCC(=O)[N]C1CNCS1 + [CH3] | 362.8 |
| C-N | C[N]C(=O)CNC + [CH]1CNCS1 | 341.7 |
| C-H | [CH2]NCC(=O)N(C)C1CNCS1 + [H] | 384.0 |
| N-H | C[N]CC(=O)N(C)C1CNCS1 + [H] | 399.0 |
| C-H | CN[CH]C(=O)N(C)C1CNCS1 + [H] | 328.5 |
| C-H | [CH2]N(C(=O)CNC)C1CNCS1 + [H] | 391.1 |
| C-H | CNCC(=O)N(C)[C]1CNCS1 + [H] | 381.3 |
| C-H | CNCC(=O)N(C)C1[CH]NCS1 + [H] | 389.7 |
| N-H | CNCC(=O)N(C)C1C[N]CS1 + [H] | 390.9 |
| C-H | CNCC(=O)N(C)C1CN[CH]S1 + [H] | 384.3 |

## CCc1ccc(CC)nc1

| bond | radicals formed | enthalpy of homolysis (kJ/mol) |
| --- | --- | --- |
| C-C | [CH3] + [CH2]c1ccc(CC)nc1 | 324.7 |
| C-C | [CH2]C + CCc1cc[c]cn1 | 431.1 |
| C-C | CCc1cc[c]nc1 + [CH2]C | 413.8 |
| C-C | [CH2]c1ccc(CC)cn1 + [CH3] | 329.3 |
| C-H | [CH2]Cc1ccc(CC)nc1 + [H] | 425.3 |
| C-H | C[CH]c1ccc(CC)nc1 + [H] | 365.3 |
| C-H | CCc1[c]cc(CC)nc1 + [H] | 466.6 |
| C-H | CCc1c[c]c(CC)nc1 + [H] | 470.4 |
| C-H | C[CH]c1ccc(CC)cn1 + [H] | 365.9 |
| C-H | [CH2]Cc1ccc(CC)cn1 + [H] | 426.2 |
| C-H | CCc1[c]nc(CC)cc1 + [H] | 445.0 |